Bond dissociation enthalpy by substituent (computed, isolated molecules, 298.15 K, from a machine-learned potential, ±0.5 kcal/mol)

substituent: molecule, product, bond dissociation enthalpy (kcal/mol)
acetoxy: CC(=O)OCNC(=O)C(N)O, CC(=O)OCN[C]=O + N[CH]O, 87.6
fluoro: NC(O)C(=O)NCF, N[CH]O + O=[C]NCF, 88.0
phenyl: NC(O)C(=O)NCc1ccccc1, N[CH]O + O=[C]NCc1ccccc1, 88.1
mercapto: NC(O)C(=O)NCS, N[CH]O + O=[C]NCS, 88.6
trifluoromethyl: NC(O)C(=O)NCC(F)(F)F, N[CH]O + O=[C]NCC(F)(F)F, 88.7

H: CS(=O)(=O)c1ccncn1, CS(=O)(=O)c1[c]cncn1 + [H], 116.8
methoxycarbonyl: COC(=O)c1nccc(S(C)(=O)=O)n1, COC(=O)c1nc[c]c(S(C)(=O)=O)n1 + [H], 117.2
benzyl: CS(=O)(=O)c1ccnc(Cc2ccccc2)n1, CS(=O)(=O)c1[c]cnc(Cc2ccccc2)n1 + [H], 117.3
hydroxymethyl: CS(=O)(=O)c1ccnc(CO)n1, CS(=O)(=O)c1[c]cnc(CO)n1 + [H], 117.7
fluoro: CS(=O)(=O)c1ccnc(F)n1, CS(=O)(=O)c1[c]cnc(F)n1 + [H], 118.6

formyl: N#CCC(=O)OCC=O, N#CCC(=O)O[CH]C=O + [H], 90.6
carbamoyl: N#CCC(=O)OCC(N)=O, N#CCC(=O)O[CH]C(N)=O + [H], 94.3
methylthio: CSCOC(=O)CC#N, CS[CH]OC(=O)CC#N + [H], 95.0
mercapto: N#CCC(=O)OCS, N#CCC(=O)O[CH]S + [H], 97.2
acetoxy: CC(=O)OCOC(=O)CC#N, CC(=O)O[CH]OC(=O)CC#N + [H], 101.5